# Calculated electron affinities of radicals (gas phase, 298.15 K, machine-learned potential, ±1.9 kJ/mol)

radical: anion | electron affinity (kJ/mol)
- CSCC=N[CH]C#N: CSCC=N[CH-]C#N | 198
- CSCC=N[CH]C(=O)O: CSCC=N[CH-]C(=O)O | 216
- CSCC=NCC([O])=O: CSCC=NCC(=O)[O-] | 366
- CSCC=N[CH]C(N)=O: CSCC=N[CH-]C(N)=O | 183
- CSCC=NCC([NH])=O: CSCC=NCC([NH-])=O | 302
- CSCC=NCC[NH]: CSCC=NCC[NH-] | 110
- CSCC=NCC[O]: CSCC=NCC[O-] | 230
- CSCC=NC[S]: CSCC=NC[S-] | 230
- CSCN=CCC[O]: CSCN=CCC[O-] | 229